Geometry and vibrations (calculated, isolated molecules, Å, at the energy minimum):

**O=C(Nc1ccccc1)[C@@H]1CNCS[C@@H]1O, C11H14N2O2S**

30
O=C(Nc1ccccc1)[C@@H]1CNCS[C@@H]1O
C -0.6134 1.4083 -1.2795
C 1.1553 -2.8260 0.6709
N 0.3128 0.5806 -0.6217
C -0.3367 2.7785 -1.2776
S 0.3095 -0.5838 2.7706
H -3.0084 3.8986 -3.0332
C -1.1931 3.6697 -1.9047
C 1.4296 -1.3444 0.3672
O -0.6314 -1.4838 -0.8555
H 2.5403 -1.1969 2.1791
N 0.0298 -3.0629 1.5587
H 0.5557 3.1401 -0.7821
H 0.9665 -3.3505 -0.2611
H -1.9731 -0.1180 -1.9253
C 1.7567 -0.6272 1.6697
H 2.3501 1.1298 2.2452
H -0.9640 4.7259 -1.8939
H -0.7305 -2.6164 3.4400
H 1.0543 1.0533 -0.1263
H -3.4951 1.4719 -3.0408
C -1.7588 0.9364 -1.9216
C -2.3389 3.2063 -2.5438
H 2.0491 -3.2584 1.1277
C 0.2504 -0.7599 -0.4205
C 0.1491 -2.4268 2.8314
H 2.3186 -1.2800 -0.2697
H 1.0281 -2.8094 3.3509
C -2.6091 1.8444 -2.5460
H -0.8215 -2.7825 1.0879
O 2.2181 0.6831 1.4040

Harmonic vibrations (cm^-1): 26, 36, 73, 100, 114, 162, 209, 258, 260, 293, 310, 344, 361, 384, 396, 414, 442, 500, 527, 543, 613, 625, 654, 661, 696, 708, 724, 768, 807, 841, 848, 857, 890, 903, 922, 954, 985, 1005, 1015, 1022, 1040, 1052, 1094, 1109, 1121, 1173, 1180, 1199, 1210, 1222, 1228, 1273, 1287, 1294, 1324, 1335, 1348, 1356, 1378, 1391, 1424, 1472, 1480, 1486, 1506, 1536, 1598, 1653, 1654, 1735, 3008, 3026, 3043, 3056, 3136, 3139, 3168, 3186, 3195, 3209, 3258, 3534, 3564, 3811
Zero-point energy: 6.679 eV
Entropy at 298.15 K (vibrations below 60 cm^-1 counted as 60): 495.9 J/(mol K)
Rotational constants (GHz): 1.005, 0.276, 0.250

**O=C(Nc1ccccc1)[C@@H]1CS1, C9H9NOS**

21
O=C(Nc1ccccc1)[C@@H]1CS1
H -0.3569 3.3180 -2.0626
C -0.1335 -1.9265 0.1055
H -0.9960 0.0340 -1.2093
C 0.0890 1.6545 -0.7606
H 2.7540 -1.1504 2.5268
H 1.8750 -3.4571 2.3629
C 1.4111 -0.3433 1.0776
C -2.2583 2.6121 -1.2100
C -0.8442 2.4532 -1.6369
C 0.4068 -2.9407 0.8806
O 1.0228 2.2213 -0.2246
H -0.9445 -2.1392 -0.5796
C 1.4512 -2.6686 1.7585
H -2.7211 3.5780 -1.3481
S -2.0479 1.6351 -2.7186
H 0.0117 -3.9429 0.7968
N -0.2444 0.3474 -0.6116
C 1.9427 -1.3729 1.8481
H -2.5785 2.0535 -0.3417
C 0.3645 -0.6250 0.2000
H 1.7965 0.6595 1.1468

Harmonic vibrations (cm^-1): 33, 60, 80, 110, 203, 220, 295, 340, 413, 413, 474, 516, 624, 636, 658, 667, 705, 730, 762, 769, 848, 863, 919, 922, 937, 985, 1006, 1009, 1018, 1051, 1072, 1098, 1111, 1153, 1174, 1199, 1260, 1270, 1330, 1344, 1359, 1479, 1485, 1535, 1583, 1646, 1654, 1749, 3136, 3170, 3188, 3198, 3198, 3211, 3235, 3252, 3545
Zero-point energy: 4.457 eV
Entropy at 298.15 K (vibrations below 60 cm^-1 counted as 60): 430.8 J/(mol K)
Rotational constants (GHz): 2.046, 0.427, 0.367

**O=C(Nc1ccccc1)[C@@H]1CS[C@@H]2CCC[C@H]2C1, C15H19NOS**

37
O=C(Nc1ccccc1)[C@@H]1CS[C@@H]2CCC[C@H]2C1
C -0.1335 -0.7780 -5.5041
H 1.6795 1.6100 -0.2066
N -0.5121 0.4228 -2.0066
H 0.3399 -1.5797 -6.0530
H -2.0420 1.9746 -5.9723
C 0.7311 0.7350 4.5873
C 0.3487 0.7708 3.1131
C 0.1336 0.1729 0.3148
H -0.6682 0.9098 0.4103
O 0.8031 -1.3491 -1.4154
H 1.8167 0.6548 4.6601
H 0.4248 1.6257 5.1333
H 0.3290 -2.4358 3.9798
H 0.6537 -1.0299 5.8718
H -0.9642 0.1444 -7.2577
H -0.6994 1.0708 3.0130
H 2.2688 0.1740 0.6298
H -1.1883 -1.6190 3.6569
H 1.5720 -0.8922 2.6628
C -1.4688 1.2134 -5.4626
C 0.0072 -0.7398 -4.1198
C 0.1726 -0.3535 -1.1130
H -1.8078 2.0665 -3.5257
C -0.1277 -1.4556 3.8543
C -1.3378 1.2658 -4.0836
H -0.9930 1.2157 -1.6194
C 1.4554 0.8971 0.5864
C -0.8647 0.1878 -6.1830
H -0.9125 -0.3215 5.5434
H 0.3450 -1.8813 0.8948
C 0.4974 -0.6841 2.6840
H 0.5749 -1.4899 -3.5970
C 0.0550 -0.5511 5.0995
H -1.1708 -1.1484 1.4052
C -0.0961 -0.9749 1.3103
C -0.5996 0.2929 -3.4050
S 1.3779 1.8790 2.1138

Harmonic vibrations (cm^-1): 15, 29, 32, 49, 63, 113, 151, 158, 173, 199, 265, 302, 315, 321, 348, 370, 413, 416, 470, 517, 548, 555, 592, 625, 631, 697, 704, 741, 753, 767, 815, 818, 841, 846, 868, 886, 900, 919, 921, 949, 973, 984, 1004, 1006, 1014, 1018, 1031, 1051, 1086, 1098, 1110, 1121, 1136, 1154, 1172, 1175, 1181, 1200, 1219, 1252, 1255, 1263, 1270, 1286, 1301, 1313, 1329, 1334, 1342, 1343, 1348, 1355, 1370, 1396, 1410, 1473, 1488, 1493, 1499, 1502, 1521, 1534, 1567, 1645, 1653, 1751, 3009, 3023, 3030, 3037, 3048, 3054, 3059, 3067, 3094, 3097, 3108, 3112, 3121, 3164, 3187, 3197, 3211, 3255, 3632
Zero-point energy: 8.594 eV
Entropy at 298.15 K (vibrations below 60 cm^-1 counted as 60): 543.1 J/(mol K)
Rotational constants (GHz): 1.184, 0.147, 0.140

**O=C(Nc1ccccc1)[C@@H]1NC[C@@H]2CCCc3cncnc3[C@@H]2N1, C18H21N5O**

45
O=C(Nc1ccccc1)[C@@H]1NC[C@@H]2CCCc3cncnc3[C@@H]2N1
H 1.0286 1.7373 -0.8303
H -2.9486 2.1281 0.0896
C -1.5102 -1.3492 -5.7655
H -2.6836 -2.9063 -6.6688
C -0.3884 2.1892 2.8324
N -0.9880 1.7406 0.5727
H -0.5406 -0.4826 0.3256
H 2.1177 -0.8634 -0.7307
C -0.7338 -1.7520 -3.5270
C -2.2170 2.1528 0.8861
H -2.5435 -4.3797 -4.6759
C 1.8628 0.1053 1.9104
H -0.3225 0.0420 -4.6262
H 2.5583 -0.6823 3.7621
C 0.5657 -0.2356 -2.0394
H -1.5643 -0.6989 -6.6272
H -2.0191 2.9469 4.0032
C 1.2003 -0.2694 -0.6431
C 1.3563 1.3507 1.1660
H -0.1068 -2.0505 -1.5761
C 2.1949 0.2795 3.3902
C -1.7015 2.5962 3.0274
H 0.0916 -1.0788 2.3413
C -2.0611 -3.4126 -4.6744
H 3.0378 0.9724 3.4678
H 1.4469 2.8214 3.7349
H 0.1001 2.6223 4.8385
C -1.3635 -2.9992 -3.5500
H 1.4573 -2.0072 1.7431
N -2.6322 2.5889 2.0697
O 0.6471 0.7402 -2.7600
C -2.1395 -2.5872 -5.7918
H 0.2451 0.0876 4.3286
N 0.3315 -0.9962 0.2778
C 1.0914 0.7782 4.3164
N -0.0493 -1.4068 -2.3520
H 2.8135 -0.1158 1.4177
H -1.3027 -3.6427 -2.6812
C -0.8057 -0.9197 -4.6448
H 1.4920 0.7925 5.3314
H 1.9933 2.1970 1.4470
C -0.0661 1.7587 1.5395
C 0.9153 -1.0663 1.6253
N 1.5507 1.0919 -0.2493
C 0.5898 2.1824 3.9689

Harmonic vibrations (cm^-1): 18, 27, 56, 62, 69, 88, 99, 163, 181, 186, 215, 244, 260, 267, 290, 328, 332, 360, 372, 410, 414, 436, 453, 490, 514, 517, 550, 567, 578, 603, 625, 636, 651, 677, 692, 707, 764, 768, 772, 809, 815, 843, 847, 850, 858, 876, 884, 921, 934, 948, 952, 976, 984, 1003, 1004, 1010, 1016, 1023, 1047, 1054, 1079, 1100, 1109, 1130, 1137, 1150, 1151, 1166, 1172, 1186, 1198, 1204, 1222, 1227, 1243, 1258, 1270, 1271, 1283, 1310, 1314, 1329, 1339, 1353, 1360, 1360, 1373, 1377, 1387, 1395, 1402, 1421, 1435, 1474, 1477, 1485, 1494, 1497, 1499, 1508, 1522, 1534, 1579, 1598, 1622, 1644, 1654, 1760, 2996, 3003, 3015, 3022, 3029, 3033, 3037, 3059, 3078, 3081, 3083, 3156, 3168, 3186, 3191, 3195, 3209, 3252, 3512, 3523, 3563
Zero-point energy: 10.324 eV
Entropy at 298.15 K (vibrations below 60 cm^-1 counted as 60): 593.6 J/(mol K)
Rotational constants (GHz): 0.539, 0.123, 0.113

**O=C(Nc1ccccc1)[C@@H]1NC[C@@H]2CCCc3cncnc3[C@H]2N1, C18H21N5O**

45
O=C(Nc1ccccc1)[C@@H]1NC[C@@H]2CCCc3cncnc3[C@H]2N1
H 2.6990 -1.3642 -1.3442
N 1.7051 -1.5481 -1.2725
H 1.2025 -2.2637 -3.1668
C -2.9100 -0.1842 1.4185
O 3.4141 -0.4767 0.5438
H -1.0235 -0.4503 -4.1985
C -1.9575 -0.0414 -0.6395
H 4.3267 0.2895 2.4271
N 1.7050 0.4434 1.7756
C -0.4905 -1.2583 -2.2872
H -0.9117 0.8565 -2.2475
H -3.0764 -2.2914 -2.8861
C 3.5527 2.3433 5.0255
H -0.9618 -2.2005 -4.1474
H -2.7761 -0.2041 2.4921
H 1.0579 1.0265 -1.3006
H 1.5869 3.1147 5.4262
H -0.7857 -2.0978 -1.6482
C -2.8007 -1.3825 -3.4267
H 1.3358 -0.5075 -3.1142
H 0.7161 0.6338 1.6811
H -3.0292 0.7442 -3.1613
H 4.0134 2.8360 5.8694
C -3.4263 -0.1750 -2.7202
H -5.3009 -0.3472 -0.7394
H 0.4115 -1.2649 0.3432
C -0.7273 0.0693 -1.5101
H 0.5464 1.9863 3.4986
H -4.5004 -0.1694 -2.9100
C -4.2897 -0.2710 -0.3557
N -1.8017 -0.0548 0.6862
C 1.0070 -1.3902 -2.5446
H -3.2437 -1.4626 -4.4207
C 1.1446 -0.7008 -0.2376
N -4.1568 -0.2873 0.9733
C 2.2338 -0.2422 0.7300
H 5.3684 1.4194 4.3590
C 2.1925 2.4984 4.7771
C -1.2844 -1.3204 -3.5862
C 4.3108 1.5474 4.1763
C -3.2196 -0.1600 -1.2322
C 2.3711 1.0644 2.8424
C 1.6045 1.8645 3.6931
N 0.4325 0.4751 -0.7262
C 3.7357 0.9036 3.0851

Harmonic vibrations (cm^-1): 20, 28, 37, 59, 77, 83, 118, 130, 171, 189, 232, 239, 254, 275, 305, 320, 336, 353, 381, 388, 414, 417, 454, 483, 513, 523, 545, 558, 591, 606, 620, 625, 639, 673, 680, 705, 762, 767, 784, 792, 817, 827, 841, 848, 871, 879, 885, 920, 925, 943, 950, 984, 998, 1004, 1007, 1013, 1020, 1036, 1050, 1060, 1076, 1107, 1113, 1119, 1135, 1145, 1156, 1170, 1172, 1180, 1199, 1202, 1215, 1229, 1238, 1259, 1269, 1278, 1280, 1301, 1313, 1317, 1337, 1339, 1354, 1360, 1374, 1382, 1391, 1392, 1402, 1418, 1437, 1474, 1478, 1488, 1491, 1495, 1498, 1508, 1526, 1536, 1592, 1602, 1625, 1649, 1654, 1759, 2939, 3006, 3017, 3022, 3031, 3032, 3050, 3062, 3073, 3079, 3080, 3157, 3170, 3186, 3186, 3195, 3209, 3250, 3516, 3520, 3546
Zero-point energy: 10.314 eV
Entropy at 298.15 K (vibrations below 60 cm^-1 counted as 60): 594.8 J/(mol K)
Rotational constants (GHz): 0.455, 0.136, 0.108

**O=C(Nc1ccccc1)[C@@H]1NC[C@H]2CCCc3cncnc3[C@H]2N1, C18H21N5O**

45
O=C(Nc1ccccc1)[C@@H]1NC[C@H]2CCCc3cncnc3[C@H]2N1
C -0.2278 0.3819 -0.3087
N -0.6771 -4.7117 1.4706
C 1.4162 -3.6020 1.1110
C 1.4704 -1.3309 0.0406
H 4.3893 -2.0451 1.5970
C 2.9149 -3.5793 1.1874
H 1.4325 1.1851 2.4405
C -3.8968 5.0515 -3.0831
N -0.6272 -2.5605 0.4432
H 3.3063 -3.4826 0.1729
H -2.3217 -3.6664 0.8172
C 0.9777 0.5121 1.7127
H 1.0915 1.8133 0.1658
H 3.8173 -2.8791 3.0213
H -3.7382 3.7404 -4.7712
N -1.4599 2.3068 -1.0540
H -3.8555 6.1410 -1.2302
H -1.2108 2.5656 -0.1097
H -2.4232 4.5003 -0.0805
C -3.4537 3.9122 -3.7426
H 0.1767 -0.0279 2.2254
H -2.3018 2.0938 -3.6174
H 2.8617 0.0895 0.7955
H 0.3855 -0.9761 -1.6791
H -0.9830 -0.1974 0.2373
H 3.0132 -0.6330 3.0964
C -2.7138 4.3386 -1.1109
C -0.9734 1.0968 -1.4323
C 2.5261 -1.3124 2.3935
H 1.1373 -5.5344 2.0047
O -1.1286 0.5688 -2.5181
C -1.2439 -3.6501 0.9095
C 0.7008 -2.5333 0.5504
H -4.5266 5.7673 -3.5908
H 2.3359 -1.7370 -0.4896
C 2.0271 -0.4842 1.2110
C 0.6568 -4.6702 1.5596
H 3.2624 -4.5453 1.5538
C 3.4939 -2.4485 2.0732
C -2.2728 3.1927 -1.7777
C -3.5205 5.2605 -1.7599
C -2.6436 2.9771 -3.1053
H 1.6625 -1.7238 2.9239
N 0.3576 1.3010 0.6491
N 0.7862 -0.4651 -0.9022

Harmonic vibrations (cm^-1): 22, 29, 56, 62, 74, 88, 109, 121, 178, 181, 201, 233, 269, 278, 302, 314, 338, 347, 381, 414, 420, 443, 472, 486, 511, 519, 533, 547, 573, 609, 625, 646, 669, 686, 698, 715, 755, 768, 785, 793, 811, 827, 844, 850, 861, 869, 890, 922, 937, 947, 960, 968, 985, 997, 1005, 1006, 1016, 1045, 1055, 1062, 1080, 1107, 1112, 1123, 1130, 1144, 1159, 1165, 1172, 1198, 1199, 1202, 1230, 1237, 1252, 1262, 1271, 1284, 1295, 1304, 1306, 1320, 1338, 1346, 1355, 1359, 1374, 1384, 1389, 1394, 1407, 1410, 1435, 1473, 1482, 1484, 1488, 1492, 1498, 1505, 1512, 1534, 1581, 1597, 1628, 1644, 1654, 1756, 3001, 3017, 3024, 3032, 3035, 3037, 3045, 3068, 3077, 3087, 3096, 3156, 3169, 3186, 3189, 3195, 3210, 3250, 3460, 3539, 3556
Zero-point energy: 10.328 eV
Entropy at 298.15 K (vibrations below 60 cm^-1 counted as 60): 595.4 J/(mol K)
Rotational constants (GHz): 0.632, 0.106, 0.098